One bond to hydrogen stretched or pressed, computed positions (Å) and forces (kcal/mol/Å, ±0.2). Atoms in the order of the SMILES, hydrogens last

molecule	bond	relaxed length (Å)	length (Å)	force on H, away from its neighbour (kcal/mol/Å)	energy above the relaxed shape (kcal/mol)
CC(=O)CC(=O)CC(=O)c1ccc(F)cc1	C16–H27	1.080	1.404	-111.7	24.3

# CC(=O)CC(=O)CC(=O)c1ccc(F)cc1

{"atoms": ["C", "C", "O", "C", "C", "O", "C", "C", "O", "C", "C", "C", "C", "F", "C", "C", "H", "H", "H", "H", "H", "H", "H", "H", "H", "H", "H"],
 "positions": [[1.532, -0.075, 3.313], [2.069, -0.09, 1.912], [2.171, -1.112, 1.266], [2.506, 1.241, 1.341], [2.316, 1.422, -0.154], [3.011, 2.207, -0.758], [1.259, 0.628, -0.892], [-0.102, 0.608, -0.232], [-0.298, 1.165, 0.833], [-1.204, -0.112, -0.927], [-2.474, -0.092, -0.347], [-3.534, -0.752, -0.946], [-3.301, -1.432, -2.131], [-4.32, -2.074, -2.714], [-2.057, -1.473, -2.735], [-1.005, -0.806, -2.122], [0.594, 0.482, 3.314], [1.366, -1.088, 3.663], [2.223, 0.448, 3.976], [1.978, 2.055, 1.835], [3.571, 1.37, 1.548], [1.611, -0.403, -0.972], [1.183, 1.039, -1.899], [-2.611, 0.448, 0.578], [-4.523, -0.753, -0.515], [-1.927, -2.018, -3.657], [0.264, -0.846, -2.721]],
 "forces": [[-0.1, 1.3, 0.1], [0.0, -0.2, 0.2], [0.0, 0.1, -0.1], [0.7, -0.6, 0.0], [-0.6, 0.4, 0.1], [0.1, -0.1, 0.1], [0.5, 0.7, 0.5], [1.1, 0.7, 0.6], [-0.3, -0.3, -0.5], [9.5, 0.6, -2.8], [-1.4, -1.7, -2.1], [-0.1, -0.1, 0.3], [0.0, 1.0, 1.2], [0.8, 0.2, -0.1], [6.5, -1.2, -4.4], [85.2, -3.4, -41.1], [0.6, -0.4, 0.0], [0.0, -0.5, 0.2], [-0.3, -0.3, -0.4], [-0.3, 0.3, 0.2], [-0.1, 0.0, 0.1], [0.1, 0.5, 0.2], [0.3, 0.1, 0.5], [0.5, 0.3, 0.3], [-0.4, 0.1, 0.1], [-0.5, -0.1, 0.0], [-101.5, 2.4, 46.6]]}